Conformers (computed, isolated molecules, atoms numbered as in the SMILES, hydrogens last, ±0.4 kJ/mol):

**CO[C@H]1c2cc(C#N)ccc2[C@H]([N+](=O)[O-])O[C@@H]1Cl**

{"conformer": "1", "shape": "C1-O2-C3-C4 71°; C11-C12-N13-O14 -96°", "energy_above_the_lowest_kj_per_mol": 0.0}
{"conformer": "2", "shape": "C1-O2-C3-C4 130°; C11-C12-N13-O14 -97°", "energy_above_the_lowest_kj_per_mol": 1.0}
{"conformer": "3", "shape": "C1-O2-C3-C4 165°; C11-C12-N13-O14 -100°", "energy_above_the_lowest_kj_per_mol": 2.8}
{"conformer": "4", "shape": "C1-O2-C3-C4 -54°; C11-C12-N13-O14 -166°", "energy_above_the_lowest_kj_per_mol": 5.2}

**CO[C@H]1c2cc(C#N)ccc2[C@@H]([N+](=O)[O-])O[C@H]1Cl**

{"conformer": "1", "shape": "C1-O2-C3-C4 175°; C11-C12-N13-O14 -78°", "energy_above_the_lowest_kj_per_mol": 0.0}
{"conformer": "2", "shape": "C1-O2-C3-C4 173°; C11-C12-N13-O14 162°", "energy_above_the_lowest_kj_per_mol": 0.5}
{"conformer": "3", "shape": "C1-O2-C3-C4 -58°; C11-C12-N13-O14 165°", "energy_above_the_lowest_kj_per_mol": 13.0}
{"conformer": "4", "shape": "C1-O2-C3-C4 -62°; C11-C12-N13-O14 -92°", "energy_above_the_lowest_kj_per_mol": 14.5}